Isomers (computed, gas phase, 298.15 K)

C6H4ClF3O2 (±0.9 kJ/mol)

isomer: ΔH relative to the lowest isomer listed (kJ/mol)
C=C/C=C(/OC(F)(F)F)C(=O)Cl: 8
C=C/C=C(\OC(F)(F)F)C(=O)Cl: 0

C7H11N7O4 (±1.2 kJ/mol)

C/C(=C\O/N=C\N(C)Nc1nnon1)NC(=O)O: 16
C/C(=C\O/N=C/N(C)Nc1nnon1)NC(=O)O: 15
C/C(=C/O/N=C/N(C)Nc1nnon1)NC(=O)O: 9
C/C(=C/O/N=C\N(C)Nc1nnon1)NC(=O)O: 0

C7H6N2O3 (±2 kJ/mol)

C#Cc1cc([N+](=O)[O-])oc1CN: 610
O=[N+]([O-])c1ccc(/C=N/O)cc1: 503
N#C[C@@H](C[N+](=O)[O-])c1ccco1: 461
CC(=O)c1cncc([N+](=O)[O-])c1: 383
NC(=O)c1cccc([N+](=O)[O-])c1: 296
COC(=O)c1ccc(C=O)nn1: 232
CC(=O)OC(=O)c1ccnnc1: 181
COC(=O)c1ncc(C=O)cn1: 163
COC(=O)c1ncncc1C=O: 159
CC(=O)c1nccc(C(=O)O)n1: 71
NC(=O)c1ccncc1C(=O)O: 16
NC(=O)c1cccnc1C(=O)O: 0

C3H5P (±0.9 kJ/mol)

C#CCP: 23
C#C[P@@H]C: 0

C7H10FN (±0.8 kJ/mol)

C=CC(C=C)N/C=C/F: 12
C=CC(C=C)N/C=C\F: 0

C5H5F2N (±0.8 kJ/mol)

C#C[C@@H]1N[C@@H]1C(F)F: 4
C#C[C@@H]1N[C@H]1C(F)F: 0

C12H20BF3O3S (±1.3 kJ/mol)

CS[C@@H]1CCC[C@@]2([C@@H](OB(O)O)C(F)(F)F)CCC[C@H]12: 55
CS[C@@H]1CCC[C@@]2([C@H](OB(O)O)C(F)(F)F)CCC[C@H]12: 25
CS[C@@H]1CCC[C@@]2([C@H](OB(O)O)C(F)(F)F)CCC[C@@H]12: 14
CS[C@@H]1CCC[C@@]2([C@@H](OB(O)O)C(F)(F)F)CCC[C@@H]12: 0

C9H14N3O2P (±3 kJ/mol)

C=C[C@@H](Cc1nnon1)[P@](C)CC(C)=O: 276
C[P@@](COCC/C=N/O)c1ncccn1: 217
NC[P@@](CC=O)c1cc(CO)c(N)cn1: 39
CP(C)c1ccnc(C(=O)OCCN)n1: 0